## Vibrations of CC(=O)c1ccc(/N=C\c2cncnn2)c(C)c1, C13H12N4O, calculated (isolated molecules, harmonic)

Vibrational wavenumbers, cm⁻¹: 19, 34, 44, 56, 103, 128, 138, 171, 179, 187, 200, 254, 307, 325, 350, 377, 416, 442, 480, 484, 533, 551, 572, 621, 635, 638, 678, 717, 752, 780, 788, 841, 872, 899, 930, 938, 967, 974, 984, 1009, 1020, 1047, 1049, 1068, 1085, 1097, 1131, 1149, 1200, 1207, 1235, 1279, 1298, 1312, 1326, 1382, 1392, 1420, 1420, 1448, 1451, 1479, 1488, 1488, 1496, 1528, 1548, 1603, 1615, 1649, 1705, 1742, 3035, 3047, 3099, 3118, 3138, 3141, 3166, 3187, 3193, 3196, 3207, 3212
Zero-point energy: 606.9 kJ/mol
Entropy at 298.15 K (vibrations below 60 cm^-1 counted as 60): 534.8 J/(mol K)
Rotational constants (GHz): 0.749, 0.249, 0.216